## Conformers (calculated, isolated molecules, atoms numbered as in the SMILES, hydrogens last, machine-learned potential, ±0.4 kJ/mol)

### CO[C@@H](CCC#N)N=O

conformer	shape	energy above the lowest (kJ/mol)
1	C1-O2-C3-C4 162°; O2-C3-C4-C5 -59°; C3-C4-C5-C6 -59°; O2-C3-N8-O9 0°	0.0
2	C1-O2-C3-C4 171°; O2-C3-C4-C5 -57°; C3-C4-C5-C6 -58°; O2-C3-N8-O9 166°	1.5
3	C1-O2-C3-C4 163°; O2-C3-C4-C5 54°; C3-C4-C5-C6 -178°; O2-C3-N8-O9 -3°	4.7
4	C1-O2-C3-C4 164°; O2-C3-C4-C5 -61°; C3-C4-C5-C6 -179°; O2-C3-N8-O9 -2°	5.4

### C[Si](C)(C)Oc1ccno1

conformer	shape	energy above the lowest (kJ/mol)
1	C1-Si2-O5-C6 180°; Si2-O5-C6-C7 -180°	0.0
2	C1-Si2-O5-C6 61°; Si2-O5-C6-C7 0°	6.1

### O/N=C/c1csnn1

conformer	shape	energy above the lowest (kJ/mol)
1	H9-O1-N2-C3 179°; N2-C3-C4-C5 -1°	0.0
2	H9-O1-N2-C3 -180°; N2-C3-C4-C5 -180°	12.1